**Isomers of C7H9F2N, calculated (gas phase, 298.15 K, machine-learned potential, ±0.2 kcal/mol)**

isomer: relative enthalpy (kcal/mol)
- N[C@H]1C=C[C@@H](C(F)F)C=C1: 0.2
- N[C@H]1C=C[C@H](C(F)F)C=C1: 0.0